Calculated effects of one substituent (isolated molecules, 298.15 K, from a machine-learned potential, ±0.6 kcal/mol)

**Bond dissociation enthalpy**

{"substituent": "amino", "molecule": "CC(C)c1ccc2ccc(N)nc2c1", "product": "CC(C)c1c[c]c2ccc(N)nc2c1 + [H]", "bond_dissociation_enthalpy_kcal_per_mol": 112.4}
{"substituent": "cyclopropyl", "molecule": "CC(C)c1ccc2ccc(C3CC3)nc2c1", "product": "CC(C)c1c[c]c2ccc(C3CC3)nc2c1 + [H]", "bond_dissociation_enthalpy_kcal_per_mol": 112.5}
{"substituent": "isopropyl", "molecule": "CC(C)c1ccc2ccc(C(C)C)nc2c1", "product": "CC(C)c1c[c]c2ccc(C(C)C)nc2c1 + [H]", "bond_dissociation_enthalpy_kcal_per_mol": 112.5}
{"substituent": "ethyl", "molecule": "CCc1ccc2ccc(C(C)C)cc2n1", "product": "CCc1ccc2[c]cc(C(C)C)cc2n1 + [H]", "bond_dissociation_enthalpy_kcal_per_mol": 112.5}
{"substituent": "acetamido", "molecule": "CC(=O)Nc1ccc2ccc(C(C)C)cc2n1", "product": "CC(=O)Nc1ccc2[c]cc(C(C)C)cc2n1 + [H]", "bond_dissociation_enthalpy_kcal_per_mol": 112.7}
{"substituent": "ethynyl", "molecule": "C#Cc1ccc2ccc(C(C)C)cc2n1", "product": "C#Cc1ccc2[c]cc(C(C)C)cc2n1 + [H]", "bond_dissociation_enthalpy_kcal_per_mol": 112.7}
{"substituent": "trifluoromethyl", "molecule": "CC(C)c1ccc2ccc(C(F)(F)F)nc2c1", "product": "CC(C)c1c[c]c2ccc(C(F)(F)F)nc2c1 + [H]", "bond_dissociation_enthalpy_kcal_per_mol": 112.8}
{"substituent": "chloro", "molecule": "CC(C)c1ccc2ccc(Cl)nc2c1", "product": "CC(C)c1c[c]c2ccc(Cl)nc2c1 + [H]", "bond_dissociation_enthalpy_kcal_per_mol": 112.8}
{"substituent": "carbamoyl", "molecule": "CC(C)c1ccc2ccc(C(N)=O)nc2c1", "product": "CC(C)c1c[c]c2ccc(C(N)=O)nc2c1 + [H]", "bond_dissociation_enthalpy_kcal_per_mol": 112.9}
{"substituent": "formyl", "molecule": "CC(C)c1ccc2ccc(C=O)nc2c1", "product": "CC(C)c1c[c]c2ccc(C=O)nc2c1 + [H]", "bond_dissociation_enthalpy_kcal_per_mol": 112.9}
{"substituent": "methylsulfonyl", "molecule": "CC(C)c1ccc2ccc(S(C)(=O)=O)nc2c1", "product": "CC(C)c1c[c]c2ccc(S(C)(=O)=O)nc2c1 + [H]", "bond_dissociation_enthalpy_kcal_per_mol": 113.0}
{"substituent": "nitro", "molecule": "CC(C)c1ccc2ccc([N+](=O)[O-])nc2c1", "product": "CC(C)c1c[c]c2ccc([N+](=O)[O-])nc2c1 + [H]", "bond_dissociation_enthalpy_kcal_per_mol": 113.1}

{"substituent": "dimethylamino", "molecule": "CN(C)c1cccc(C(=O)NCS(C)(=O)=O)c1", "product": "CN(C)c1c[c]cc(C(=O)NCS(C)(=O)=O)c1 + [H]", "bond_dissociation_enthalpy_kcal_per_mol": 112.7}
{"substituent": "aminomethyl", "molecule": "CS(=O)(=O)CNC(=O)c1cccc(CN)c1", "product": "CS(=O)(=O)CNC(=O)c1c[c]cc(CN)c1 + [H]", "bond_dissociation_enthalpy_kcal_per_mol": 112.9}
{"substituent": "amino", "molecule": "CS(=O)(=O)CNC(=O)c1cccc(N)c1", "product": "CS(=O)(=O)CNC(=O)c1c[c]cc(N)c1 + [H]", "bond_dissociation_enthalpy_kcal_per_mol": 113.0}
{"substituent": "methyl", "molecule": "Cc1cccc(C(=O)NCS(C)(=O)=O)c1", "product": "Cc1c[c]cc(C(=O)NCS(C)(=O)=O)c1 + [H]", "bond_dissociation_enthalpy_kcal_per_mol": 113.0}
{"substituent": "hydroxymethyl", "molecule": "CS(=O)(=O)CNC(=O)c1cccc(CO)c1", "product": "CS(=O)(=O)CNC(=O)c1c[c]cc(CO)c1 + [H]", "bond_dissociation_enthalpy_kcal_per_mol": 113.0}
{"substituent": "vinyl", "molecule": "C=Cc1cccc(C(=O)NCS(C)(=O)=O)c1", "product": "C=Cc1c[c]cc(C(=O)NCS(C)(=O)=O)c1 + [H]", "bond_dissociation_enthalpy_kcal_per_mol": 113.2}
{"substituent": "ethynyl", "molecule": "C#Cc1cccc(C(=O)NCS(C)(=O)=O)c1", "product": "C#Cc1c[c]cc(C(=O)NCS(C)(=O)=O)c1 + [H]", "bond_dissociation_enthalpy_kcal_per_mol": 113.2}
{"substituent": "chloro", "molecule": "CS(=O)(=O)CNC(=O)c1cccc(Cl)c1", "product": "CS(=O)(=O)CNC(=O)c1c[c]cc(Cl)c1 + [H]", "bond_dissociation_enthalpy_kcal_per_mol": 113.4}
{"substituent": "methoxycarbonyl", "molecule": "COC(=O)c1cccc(C(=O)NCS(C)(=O)=O)c1", "product": "COC(=O)c1c[c]cc(C(=O)NCS(C)(=O)=O)c1 + [H]", "bond_dissociation_enthalpy_kcal_per_mol": 113.4}
{"substituent": "fluoro", "molecule": "CS(=O)(=O)CNC(=O)c1cccc(F)c1", "product": "CS(=O)(=O)CNC(=O)c1c[c]cc(F)c1 + [H]", "bond_dissociation_enthalpy_kcal_per_mol": 113.6}
{"substituent": "trifluoromethyl", "molecule": "CS(=O)(=O)CNC(=O)c1cccc(C(F)(F)F)c1", "product": "CS(=O)(=O)CNC(=O)c1c[c]cc(C(F)(F)F)c1 + [H]", "bond_dissociation_enthalpy_kcal_per_mol": 113.6}
{"substituent": "nitro", "molecule": "CS(=O)(=O)CNC(=O)c1cccc([N+](=O)[O-])c1", "product": "CS(=O)(=O)CNC(=O)c1c[c]cc([N+](=O)[O-])c1 + [H]", "bond_dissociation_enthalpy_kcal_per_mol": 113.9}

**Proton affinity**

{"substituent": "nitro", "molecule": "CS(=O)(=O)C(N)C(=O)NC[N+](=O)[O-]", "product": "CS(=O)(=O)C([NH3+])C(=O)NC[N+](=O)[O-]", "proton_affinity_kcal_per_mol": 204.1}
{"substituent": "chloro", "molecule": "CS(=O)(=O)C(N)C(=O)NCCl", "product": "CS(=O)(=O)C([NH3+])C(=O)NCCl", "proton_affinity_kcal_per_mol": 207.3}
{"substituent": "bromo", "molecule": "CS(=O)(=O)C(N)C(=O)NCBr", "product": "CS(=O)(=O)C([NH3+])C(=O)NCBr", "proton_affinity_kcal_per_mol": 207.4}
{"substituent": "methylsulfonyl", "molecule": "CS(=O)(=O)CNC(=O)C(N)S(C)(=O)=O", "product": "CS(=O)(=O)CNC(=O)C([NH3+])S(C)(=O)=O", "proton_affinity_kcal_per_mol": 209.8}
{"substituent": "carboxy", "molecule": "CS(=O)(=O)C(N)C(=O)NCC(=O)O", "product": "CS(=O)(=O)C([NH3+])C(=O)NCC(=O)O", "proton_affinity_kcal_per_mol": 211.6}
{"substituent": "methoxy", "molecule": "COCNC(=O)C(N)S(C)(=O)=O", "product": "COCNC(=O)C([NH3+])S(C)(=O)=O", "proton_affinity_kcal_per_mol": 212.0}
{"substituent": "H", "molecule": "CNC(=O)C(N)S(C)(=O)=O", "product": "CNC(=O)C([NH3+])S(C)(=O)=O", "proton_affinity_kcal_per_mol": 212.2}
{"substituent": "methyl", "molecule": "CCNC(=O)C(N)S(C)(=O)=O", "product": "CCNC(=O)C([NH3+])S(C)(=O)=O", "proton_affinity_kcal_per_mol": 213.1}
{"substituent": "acetyl", "molecule": "CC(=O)CNC(=O)C(N)S(C)(=O)=O", "product": "CC(=O)CNC(=O)C([NH3+])S(C)(=O)=O", "proton_affinity_kcal_per_mol": 213.1}
{"substituent": "tert-butyl", "molecule": "CC(C)(C)CNC(=O)C(N)S(C)(=O)=O", "product": "CC(C)(C)CNC(=O)C([NH3+])S(C)(=O)=O", "proton_affinity_kcal_per_mol": 213.9}
{"substituent": "hydroxymethyl", "molecule": "CS(=O)(=O)C(N)C(=O)NCCO", "product": "CS(=O)(=O)C([NH3+])C(=O)NCCO", "proton_affinity_kcal_per_mol": 214.1}
{"substituent": "phenyl", "molecule": "CS(=O)(=O)C(N)C(=O)NCc1ccccc1", "product": "CS(=O)(=O)C([NH3+])C(=O)NCc1ccccc1", "proton_affinity_kcal_per_mol": 215.6}